# Bond lengths and angles, computed (isolated molecules, atoms numbered as in the SMILES, hydrogens last)

## N#CC/C=C/C(=O)Cc1ccc(N)cc1

bond,length (Å)
N1#C2,1.156
C2-C3,1.462
C3-C4,1.501
C4=C5,1.332
C5-C6,1.490
C6=O7,1.214
C6-C8,1.514
C8-C9,1.509
C9:C10,1.392
C10:C11,1.389
C11:C12,1.395
C12-N13,1.396
C12:C14,1.397
C14:C15,1.386
C15:C9,1.395

angle,value (degrees)
N1-C2-C3,178.7
C2-C3-C4,113.3
C3-C4-C5,125.3
C4-C5-C6,120.5
C5-C6-O7,122.0
C5-C6-C8,115.8
O7-C6-C8,122.2
C6-C8-C9,110.0
C8-C9-C10,121.8
C8-C9-C15,120.1
C10-C9-C15,118.1
C9-C10-C11,121.3
C10-C11-C12,120.4
C11-C12-N13,120.7

## N#CC/C=C\C(=O)Cc1ccc(N)cc1

bond,length (Å)
N1#C2,1.156
C2-C3,1.463
C3-C4,1.507
C4=C5,1.339
C5-C6,1.482
C6=O7,1.218
C6-C8,1.514
C8-C9,1.509
C9:C10,1.396
C10:C11,1.386
C11:C12,1.398
C12-N13,1.395
C12:C14,1.395
C14:C15,1.389
C15:C9,1.392

angle,value (degrees)
N1-C2-C3,178.9
C2-C3-C4,111.5
C3-C4-C5,125.2
C4-C5-C6,124.2
C5-C6-O7,122.1
C5-C6-C8,116.2
O7-C6-C8,121.7
C6-C8-C9,110.1
C8-C9-C10,120.1
C8-C9-C15,121.9
C10-C9-C15,118.0
C9-C10-C11,121.2
C10-C11-C12,120.5
C11-C12-N13,120.5

## N#CC/C=C\C(=O)Cc1ccco1

bond,length (Å)
N1#C2,1.156
C2-C3,1.463
C3-C4,1.506
C4=C5,1.339
C5-C6,1.480
C6=O7,1.216
C6-C8,1.521
C8-C9,1.484
C9:C10,1.357
C10:C11,1.433
C11:C12,1.354
C12:O13,1.361
O13:C9,1.363

angle,value (degrees)
N1-C2-C3,178.9
C2-C3-C4,111.4
C3-C4-C5,125.3
C4-C5-C6,123.9
C5-C6-O7,122.5
C5-C6-C8,116.5
O7-C6-C8,121.0
C6-C8-C9,112.4
C8-C9-C10,134.0
C8-C9-O13,115.9
C10-C9-O13,110.1
C9-C10-C11,106.4
C10-C11-C12,106.0
C11-C12-O13,110.6

## N#CCCC(=O)/C=C/C(F)F

bond,length (Å)
N1#C2,1.156
C2-C3,1.462
C3-C4,1.523
C4-C5,1.509
C5=O6,1.213
C5-C7,1.489
C7=C8,1.332
C8-C9,1.491
C9-F10,1.359
C9-F11,1.355

angle,value (degrees)
N1-C2-C3,178.5
C2-C3-C4,111.2
C3-C4-C5,111.7
C4-C5-O6,121.9
C4-C5-C7,115.9
O6-C5-C7,122.2
C5-C7-C8,120.4
C7-C8-C9,123.5
C8-C9-F10,109.3
C8-C9-F11,111.4
F10-C9-F11,107.5

## N#CCCC(=O)/C=C/CC(=O)O

bond,length (Å)
N1#C2,1.156
C2-C3,1.462
C3-C4,1.525
C4-C5,1.515
C5=O6,1.216
C5-C7,1.477
C7=C8,1.336
C8-C9,1.492
C9-C10,1.508
C10=O11,1.201
C10-O12,1.345

angle,value (degrees)
N1-C2-C3,178.5
C2-C3-C4,110.9
C3-C4-C5,111.0
C4-C5-O6,120.9
C4-C5-C7,119.0
O6-C5-C7,120.1
C5-C7-C8,124.2
C7-C8-C9,123.4
C8-C9-C10,111.9
C9-C10-O11,125.6
C9-C10-O12,111.2
O11-C10-O12,123.3

## N#CCCC(=O)/C=C\c1ccc([N+](=O)[O-])cc1

bond,length (Å)
N1#C2,1.156
C2-C3,1.463
C3-C4,1.526
C4-C5,1.518
C5=O6,1.213
C5-C7,1.490
C7=C8,1.341
C8-C9,1.469
C9:C10,1.398
C10:C11,1.389
C11:C12,1.385
C12-N13,1.470
N13=O14,1.223
N13-O15,1.221
C12:C16,1.388
C16:C17,1.385
C17:C9,1.400

angle,value (degrees)
N1-C2-C3,177.4
C2-C3-C4,111.4
C3-C4-C5,112.2
C4-C5-O6,120.9
C4-C5-C7,118.6
O6-C5-C7,120.2
C5-C7-C8,127.4
C7-C8-C9,127.1
C8-C9-C10,121.7
C8-C9-C17,119.2
C10-C9-C17,119.1
C9-C10-C11,120.8
C10-C11-C12,118.3
C11-C12-N13,118.9